**Computed effects of one substituent (isolated molecules)**

Length of the C=O bond

substituent: molecule | length of the C=O bond (Å)
- H: CC(=O)[Si](C)(C)C | 1.221
- 4-pyridyl: C[Si](C)(C)C(=O)Cc1ccncc1 | 1.220
- acetyl: CC(=O)CC(=O)[Si](C)(C)C | 1.219
- acetoxy: CC(=O)OCC(=O)[Si](C)(C)C | 1.217
- formyl: C[Si](C)(C)C(=O)CC=O | 1.221
- cyano: C[Si](C)(C)C(=O)CC#N | 1.215

substituent: molecule | length of the C=O bond (Å)
- nitro: O=C(NCS)NC[N+](=O)[O-] | 1.214
- formyl: O=CCNC(=O)NCS | 1.219
- H: CNC(=O)NCS | 1.218
- isopropyl: CC(C)CNC(=O)NCS | 1.219
- ethyl: CCCNC(=O)NCS | 1.219
- methylsulfonyl: CS(=O)(=O)CNC(=O)NCS | 1.219
- phenyl: O=C(NCS)NCc1ccccc1 | 1.218
- fluoro: O=C(NCF)NCS | 1.215
- carbamoyl: NC(=O)CNC(=O)NCS | 1.225
- aminomethyl: NCCNC(=O)NCS | 1.218
- vinyl: C=CCNC(=O)NCS | 1.218
- trifluoromethyl: O=C(NCS)NCC(F)(F)F | 1.216

Length of the N:N bond

substituent: molecule | length of the N:N bond (Å)
- allyl: C=CCc1cc(Cc2ccccc2)[nH]n1 | 1.348
- ethynyl: C#Cc1cc(Cc2ccccc2)[nH]n1 | 1.341
- isopropyl: CC(C)c1cc(Cc2ccccc2)[nH]n1 | 1.349
- cyanomethyl: N#CCc1cc(Cc2ccccc2)[nH]n1 | 1.345
- tert-butyl: CC(C)(C)c1cc(Cc2ccccc2)[nH]n1 | 1.346
- trifluoromethyl: FC(F)(F)c1cc(Cc2ccccc2)[nH]n1 | 1.338
- cyclopropyl: c1ccc(Cc2cc(C3CC3)n[nH]2)cc1 | 1.348
- H: c1ccc(Cc2ccn[nH]2)cc1 | 1.345
- methylsulfonyl: CS(=O)(=O)c1cc(Cc2ccccc2)[nH]n1 | 1.338
- ethyl: CCc1cc(Cc2ccccc2)[nH]n1 | 1.349
- hydroxy: Oc1cc(Cc2ccccc2)[nH]n1 | 1.356
- amino: Nc1cc(Cc2ccccc2)[nH]n1 | 1.356